Table of single atoms of C, H, N and O, C6H4N10O2, calculated

Start (Å):
N -2.57 -1.73 -0.15
N -1.36 -1.73 0.09
C -0.26 -1.73 0.07
N 1.09 -1.67 -0.03
N 2.37 -1.74 0.09
C 2.61 -0.75 0.07
C 2.57 0.47 -0.10
N 2.60 1.72 -0.02
N 1.47 1.79 -0.02
N 0.16 1.58 -0.10
H -1.11 1.72 0.14
O -2.32 1.72 -0.00
H -2.67 0.83 0.10
H -2.59 -0.58 0.06
C -2.63 -1.80 -1.36
N -2.60 -1.73 -2.73
H -2.60 1.70 -1.37
O -2.56 1.67 -2.61
C 2.54 -1.75 -1.37
N 2.61 -1.59 -2.50
C 2.69 1.65 -1.30
N 2.70 1.80 -2.63

Relaxed: C6H2N8O, H2O (water) and N2
Energy released: 3482 kJ/mol, ±2%

Relaxed positions (Å):
N (-1.57, -3.59, 0.47); N (-0.29, -3.14, 0.85); C (0.08, -2.04, 0.43); N (0.47, -0.89, 0.22); N (1.23, -0.61, -0.94); C (1.03, 0.71, -1.44); C (1.98, 1.57, -1.19); N (2.80, 2.43, -0.82); N (-0.09, 4.17, -0.46); N (-0.92, 3.61, -0.01); H (-2.50, 1.56, -0.18); O (-2.36, 0.98, -0.93); H (-2.81, 0.15, -0.72); H (-1.89, -4.33, 1.08); C (-2.46, -2.65, 0.14); N (-3.12, -1.76, -0.21); H (-0.87, 0.97, -1.70); O (-0.03, 0.98, -2.22); C (1.32, -1.61, -1.85); N (1.40, -2.52, -2.57); C (3.89, 2.75, -1.55); N (4.85, 3.11, -2.09)

* * *

Table of single atoms of O, O22

Start (Å):
O -2.42 -1.63 0.04
O -1.22 -1.78 -0.03
O -0.13 -1.77 0.02
O 1.20 -1.77 -0.05
O 2.26 -1.65 0.04
O 2.46 -0.67 0.05
O 2.44 0.43 0.02
O 2.46 1.62 0.03
O 1.34 1.67 -0.03
O 0.12 1.73 0.02
O -1.02 1.63 -0.03
O -2.33 1.58 0.11
O -2.47 0.73 0.01
O -2.52 -0.42 -0.06
O -2.40 -1.67 -1.33
O -2.41 -1.51 -2.45
O -2.43 1.66 -1.18
O -2.49 1.57 -2.51
O 2.60 -1.66 -1.24
O 2.41 -1.61 -2.43
O 2.49 1.62 -1.27
O 2.40 1.57 -2.49

Relaxed: 2 O3 and 8 O2 (oxygen)
Energy released: 127.5 eV, ±2%

* * *

Table of single atoms of S and Zn, Zn18S4

Start (Å):
Zn -4.70 -3.15 -0.12
Zn -2.47 -3.13 0.03
Zn -0.17 -3.12 -0.03
Zn 2.13 -3.22 -0.03
Zn 4.31 -3.03 0.07
Zn 4.81 -1.39 -0.10
Zn 4.74 0.95 -0.07
Zn 4.66 3.01 0.02
Zn 2.49 3.15 -0.10
Zn 0.26 3.21 -0.14
Zn -1.97 3.21 -0.08
Zn -4.25 3.11 -0.08
Zn -4.68 1.34 0.01
Zn -4.80 -0.88 -0.02
S -4.78 -3.19 -2.29
S -4.64 -3.19 -4.71
Zn -4.63 3.30 -2.35
Zn -4.78 3.12 -4.86
S 4.76 -3.17 -2.36
S 4.88 -3.14 -4.68
Zn 4.69 3.20 -2.28
Zn 4.79 3.21 -4.68

Relaxed: Zn18S4
Energy released: 2130 kJ/mol, ±2%

Relaxed positions (Å):
Zn (-3.72, -0.57, -0.35); Zn (-3.14, -0.67, -3.56); Zn (-0.96, -1.44, -3.99); Zn (1.16, -2.35, -4.51); Zn (0.96, -0.91, -2.11); Zn (3.48, -1.80, -2.63); Zn (3.04, -0.63, -0.58); Zn (3.10, 1.85, -0.16); Zn (2.33, 0.04, 1.72); Zn (3.30, 2.27, 2.43); Zn (0.11, 1.32, 1.78); Zn (-2.01, 0.17, 1.17); Zn (-1.27, 2.47, -0.12); Zn (-3.17, 1.85, -1.46); S (-5.11, -0.91, -2.13); S (-4.75, 1.03, -2.98); Zn (1.03, 3.22, 0.32); Zn (-1.26, 0.01, -1.59); S (2.97, -3.72, -3.92); S (3.45, -1.86, -4.96); Zn (0.32, -0.79, 0.41); Zn (0.83, 1.65, -1.61)

Heated to 2200 K, 1.5 ps at each temperature: Zn13S4 and 5 Zn